**Electron affinities of radicals (computed, isolated molecules, 298.15 K, from a machine-learned potential, ±1.9 kJ/mol)**

radical: anion; electron affinity (kJ/mol)
[CH2]C(=O)CC(O)C#N: [CH2-]C(=O)CC(O)C#N; 275.9
CC(=O)[CH]C(O)C#N: CC(=O)[CH-]C(O)C#N; 275.6
CC(=O)C[C](O)C#N: CC(=O)C[C-](O)C#N; 134.2
CC(=O)CC([O])C#N: CC(=O)CC([O-])C#N; 308.7
CS[CH]C(=O)Br: CS[CH-]C(=O)Br; 255.0
CC(C[S])CCN: CC(C[S-])CCN; 209.8
O=C[C]1CCN=N1: O=C[C-]1CCN=N1; 228.8
[CH2]C(=O)C(C)=S: [CH2-]C(=O)C(C)=S; 228.0